Calculated acidities (gas phase, 298.15 K, ±2 kJ/mol):

C[Si](C)(C)C(O)CC(N)=O

ion formed	atom	deprotonation enthalpy (kJ/mol)
C[Si](C)(C)C(O)CC([NH-])=O	N	1459.7
C[Si](C)(C)C([O-])CC(N)=O	O	1475.3
C[Si](C)(C)C(O)[CH-]C(N)=O	C	1527.0

C[Si](C)(C)C(O)CC1CC1

ion formed	atom	deprotonation enthalpy (kJ/mol)
C[Si](C)(C)C([O-])CC1CC1	O	1547.8

C[Si](C)(C)C(O)CC=O

ion formed	atom	deprotonation enthalpy (kJ/mol)
C[Si](C)(C)C(O)[CH-]C=O	C	1471.9
C[Si](C)(C)C([O-])CC=O	O	1520.2

C[Si](C)(C)C(O)CCC#N

ion formed	atom	deprotonation enthalpy (kJ/mol)
C[Si](C)(C)C([O-])CCC#N	O	1498.1
C[Si](C)(C)C(O)C[CH-]C#N	C	1519.3

C[Si](C)(C)C(O)CCC(=O)O

ion formed	atom	deprotonation enthalpy (kJ/mol)
C[Si](C)(C)C(O)CCC(=O)[O-]	O	1394.0
C[Si](C)(C)C(O)C[CH-]C(=O)O	C	1484.8
C[Si](C)(C)C([O-])CCC(=O)O	O	1524.3

C[Si](C)(C)C(O)CCCl

ion formed	atom	deprotonation enthalpy (kJ/mol)
C[Si](C)(C)C([O-])CCCl	O	1516.5

C[Si](C)(C)C(O)CF

ion formed	atom	deprotonation enthalpy (kJ/mol)
C[Si](C)(C)C([O-])CF	O	1534.2

C[Si](C)(C)C(O)COc1ccccc1

ion formed	atom	deprotonation enthalpy (kJ/mol)
C[Si](C)(C)C([O-])COc1ccccc1	O	1528.7